# Enthalpies of isomers, computed (gas phase, 298.15 K)

## C16H18N6O (±1.4 kJ/mol)

{"isomer": "O=C(Nc1nccnc1Cc1cncnc1)[C@@H]1C[C@@H]2CC[C@@H]2N1", "relative_enthalpy_kj_per_mol": 0.0}
{"isomer": "O=C(Nc1nccnc1Cc1cncnc1)[C@@H]1C[C@H]2CC[C@H]2N1", "relative_enthalpy_kj_per_mol": 6.3}

## C13H18N2O2 (±1.1 kJ/mol)

{"isomer": "NC[C@@H]1CC[C@@H]([N+](=O)[O-])[C@H](c2ccccc2)C1", "relative_enthalpy_kj_per_mol": 0.0}
{"isomer": "NC[C@@H]1CC[C@H]([N+](=O)[O-])[C@@H](c2ccccc2)C1", "relative_enthalpy_kj_per_mol": 6.3}
{"isomer": "NC[C@@H]1CC[C@H]([N+](=O)[O-])[C@H](c2ccccc2)C1", "relative_enthalpy_kj_per_mol": 11.2}
{"isomer": "NC[C@@H]1CC[C@@H]([N+](=O)[O-])[C@@H](c2ccccc2)C1", "relative_enthalpy_kj_per_mol": 18.0}

## C10H11NO (±2 kJ/mol)

{"isomer": "C=C(C)c1ncccc1C(C)=O", "relative_enthalpy_kj_per_mol": 0.0}
{"isomer": "C#CCc1ncccc1CCO", "relative_enthalpy_kj_per_mol": 133.9}
{"isomer": "CC#Cc1ncccc1COC", "relative_enthalpy_kj_per_mol": 157.5}

## C9H13NO4 (±1 kJ/mol)

{"isomer": "CC(C)[C@@H]1C(=O)NC(=O)[C@H]1CC(=O)O", "relative_enthalpy_kj_per_mol": 0.0}
{"isomer": "CC(C)[C@@H]1C(=O)NC(=O)[C@@H]1CC(=O)O", "relative_enthalpy_kj_per_mol": 8.8}